## Interaction energies (computed, isolated molecules, molecules kept rigid in the shapes that they have in contact, zero with the same shapes far apart, machine-learned potential, ±0.4 kJ/mol)

### N=CS and Clc1ccccc1, S···C

distance (Å),energy (kJ/mol)
3.55,-9.1
3.75,-16.7
3.95,-18.4
4.15,-17.5
4.35,-15.4
4.65,-12.0
4.95,-9.0
5.45,-5.6
5.95,-3.6
6.95,-1.6
7.95,-0.8
9.95,-0.2

### C[N+](C)(C)C and CCl, H···Cl

distance (Å),energy (kJ/mol)
2.33,-24.9
2.53,-30.2
2.73,-31.5
2.93,-30.6
3.13,-28.8
3.43,-25.4
3.73,-22.1
4.23,-17.6
4.73,-14.3
5.73,-10.1
6.73,-7.6
8.73,-4.8